Computed reaction enthalpies from bond strengths (gas phase, 298.15 K, bond dissociation enthalpies in kcal/mol, from a machine-learned potential, ±0.6 kcal/mol)

C=Cc1ccc2ccc(C(C)(C)C)nc2c1 + hydrogen chloride, Cl → CC(C)(C)c1ccc2ccc(Cl)cc2n1 + ethylene, C=C
Broken: C-C in C=Cc1ccc2ccc(C(C)(C)C)nc2c1 116.4, Cl-H in hydrogen chloride, Cl 103.0
Formed: C-Cl in CC(C)(C)c1ccc2ccc(Cl)cc2n1 96.8, C-H in ethylene, C=C 110.5
ΔH = 219.4 - 207.3 = 12.1 kcal/mol